Geometry, computed (isolated molecules, Å, at the energy minimum)

**CC(C)(C#C[C@H]1Cc2nnn(CO)c2CO1)CF, C12H16FN3O2**

34
CC(C)(C#C[C@H]1Cc2nnn(CO)c2CO1)CF C12H16FN3O2
H -2.829 -1.586 -0.463
C -0.155 2.101 -1.141
N 1.158 -2.504 0.539
H -0.368 3.922 0.000
C 0.432 3.312 -0.415
H -0.466 3.161 -3.004
C -0.938 1.270 -0.219
H 3.107 -2.909 0.148
O 2.929 -1.080 1.139
N 0.821 -3.153 -0.598
C 0.962 1.248 -1.730
C -1.564 0.530 0.501
H 0.307 -1.482 3.205
H -1.457 1.699 -2.838
C -1.043 2.554 -2.306
H 1.084 2.998 0.396
C -0.964 -2.313 0.285
C -2.196 -0.516 1.318
C -2.346 -1.803 0.488
H -2.965 -2.509 1.041
C -0.065 -1.046 2.280
H 2.752 -0.576 0.337
H -1.869 3.153 -1.928
H 2.697 -2.915 1.884
F 1.853 0.848 -0.731
H 1.007 3.921 -1.114
O -1.445 -0.782 2.505
N -0.469 -3.039 -0.753
C 2.548 -2.405 0.936
H 0.566 0.344 -2.191
H 1.536 1.825 -2.454
H 0.483 -0.120 2.086
H -3.166 -0.181 1.680
C 0.064 -1.966 1.116

Rotational constants (GHz): 0.558, 0.361, 0.292

**CC(C)(C#N)Oc1cc(F)nnn1, C7H7FN4O**

20
CC(C)(C#N)Oc1cc(F)nnn1 C7H7FN4O
C -0.953 -1.796 -0.030
H -2.069 0.686 -0.070
C -0.677 -0.672 0.887
C 2.103 1.453 -2.279
C -0.397 -1.238 2.271
H -2.707 -0.178 1.336
H -0.178 -0.417 2.950
F 3.230 1.992 -2.703
N 1.127 1.407 -3.175
N -0.023 0.881 -2.820
N -1.178 -2.736 -0.665
C 2.007 0.991 -0.995
H -1.557 1.147 1.572
H 0.453 -1.915 2.238
H -1.269 -1.778 2.629
H 2.813 1.032 -0.280
O 0.570 -0.033 0.523
N -0.222 0.403 -1.602
C -1.832 0.318 0.921
C 0.760 0.451 -0.708

Rotational constants (GHz): 1.766, 0.484, 0.442

**CC(C)(C#N)c1ccc(NO)c2c(S)c([N+](=O)[O-])cc(C(=O)O)c12, C15H13N3O5S**

37
CC(C)(C#N)c1ccc(NO)c2c(S)c([N+](=O)[O-])cc(C(=O)O)c12 C15H13N3O5S
H -0.615 3.192 -1.741
C 0.762 0.458 -3.371
H 0.294 0.656 -4.333
N 2.904 -0.943 2.191
C -1.246 -1.854 1.858
H -3.105 -0.871 1.457
N -2.005 -2.853 2.619
C 0.134 -1.798 1.826
H 2.207 -1.243 3.927
H 0.184 -3.846 2.864
C -0.050 1.155 -2.250
H 2.429 1.569 -1.544
C 2.106 -0.371 1.182
H 1.778 0.842 -3.397
C 0.565 0.763 -0.895
H 3.865 -0.648 2.080
O -3.667 0.892 0.059
C -1.499 0.039 0.399
S 1.180 -2.998 2.583
H 3.705 0.794 0.403
O -1.950 2.302 -0.198
H -0.440 2.888 -3.481
C -1.414 0.644 -2.456
C 0.726 -0.712 1.074
O -1.689 -4.035 2.527
H -4.135 1.706 -0.163
H 0.995 3.027 -2.461
C -0.034 2.671 -2.494
N -2.454 0.227 -2.746
O -2.941 -2.440 3.282
C 1.920 0.992 -0.786
C 2.667 0.509 0.291
O 2.519 -0.446 3.477
C -2.048 -0.884 1.242
C -0.081 0.044 0.163
C -2.361 1.190 0.025
H 0.795 -0.618 -3.211

Rotational constants (GHz): 0.319, 0.200, 0.144

**CC(C)(C#N)c1nc2cnncc2nc1S(C)(=O)=O, C11H11N5O2S**

30
CC(C)(C#N)c1nc2cnncc2nc1S(C)(=O)=O C11H11N5O2S
H 1.869 -2.453 0.135
C -0.328 0.503 0.452
C -2.313 -0.156 -0.437
H 2.180 -1.197 1.359
O 0.847 2.736 1.166
O 1.361 0.676 2.454
H 3.741 0.681 -0.812
C -3.729 -0.164 -0.494
H 2.309 1.690 -1.027
C 2.381 -1.515 0.340
N -4.404 -0.865 -1.368
C 2.207 -0.903 -2.012
C -0.922 1.839 2.845
S 0.421 1.504 1.756
C 1.917 -0.425 -0.646
H -1.954 -2.287 -3.032
H -1.669 2.440 2.341
C 2.729 0.866 -0.456
H 3.452 -1.669 0.220
H -0.448 2.395 3.652
H -1.337 0.907 3.213
N 2.540 -1.254 -3.062
N -0.285 -0.980 -1.404
H 2.784 1.145 0.589
N -1.634 0.563 0.489
C 0.397 -0.273 -0.532
H -4.304 0.426 0.207
N -3.739 -1.636 -2.284
C -2.431 -1.666 -2.285
C -1.636 -0.931 -1.368

Rotational constants (GHz): 0.478, 0.319, 0.209

**CC(C)(/C(=N/O)c1nnsc1C#N)[C@H](C(N)=O)[C@@H](O)F, C10H12FN5O3S**

32
CC(C)(/C(=N/O)c1nnsc1C#N)[C@H](C(N)=O)[C@@H](O)F C10H12FN5O3S
C -0.680 -0.335 -0.872
F 0.384 -3.112 1.403
S 1.556 2.970 2.123
C -0.803 -0.593 1.736
N -0.398 2.287 0.802
H 0.805 -2.672 -0.493
N 1.089 0.799 -2.006
C -0.596 -1.219 -2.124
N -0.078 3.022 1.811
H -1.329 -2.022 -2.040
N 4.239 1.071 0.334
H -2.850 -0.771 1.617
H -2.232 -0.000 3.041
O 0.141 -0.196 2.410
O 1.785 -1.459 0.741
H -2.214 1.021 -0.069
H 1.570 -0.921 1.523
H -2.115 0.967 -1.825
H -0.827 -0.633 -3.010
C 0.641 -2.137 0.437
H -1.454 -1.960 0.248
H -2.837 -0.388 -0.959
C 1.861 1.926 0.827
C 0.654 1.643 0.217
C 3.159 1.439 0.531
N -2.070 -0.483 2.174
O 1.999 1.851 -2.007
C -0.619 -1.268 0.379
H 2.454 1.732 -2.844
C -2.048 0.367 -0.918
H 0.390 -1.648 -2.270
C 0.423 0.720 -0.915

Rotational constants (GHz): 0.425, 0.306, 0.281